Computed tautomeric equilibria (gas phase, 298.15 K, ±0.018 eV)

| tautomer A | tautomer B | ΔH (A to B) (eV) | ΔG (A to B) (eV) | B at equilibrium (%) |
| --- | --- | --- | --- | --- |
| Cc1ccnc(N)c1 | Cc1cc[nH]c(=N)c1 | 0.565 | 0.586 | <1 |
| Cc1ccnc(S)c1 | Cc1cc[nH]c(=S)c1 | 0.039 | 0.073 | 6 |
| Fc1cc(S)ccn1 | FC1=NC=CC(=S)C1 | 0.945 | 0.931 | <1 |
| Fc1cc(S)ccn1 | Fc1cc(=S)cc[nH]1 | 0.521 | 0.532 | <1 |
| N#Cc1cc(N)ccn1 | N#Cc1cc(=N)cc[nH]1 | 0.762 | 0.752 | <1 |
| N#Cc1cc(O)ccn1 | N#CC1=NC=CC(=O)C1 | 0.901 | 0.861 | <1 |
| N#Cc1cc(O)ccn1 | N#Cc1cc(=O)cc[nH]1 | 0.220 | 0.209 | <1 |
| N#Cc1cc(S)ccn1 | N#Cc1cc(=S)cc[nH]1 | 0.358 | 0.370 | <1 |
| N#Cc1cc(S)ccn1 | N#CC1=NC=CC(=S)C1 | 1.134 | 1.120 | <1 |
| NCc1cc(N)ccn1 | N=c1cc[nH]c(CN)c1 | 0.597 | 0.610 | <1 |
| NCc1cc(S)ccn1 | NCC1=NC=CC(=S)C1 | 0.993 | 0.970 | <1 |
| NCc1cc(S)ccn1 | NCc1cc(=S)cc[nH]1 | 0.153 | 0.186 | <1 |
| NCc1ccnc(S)c1 | NCc1cc[nH]c(=S)c1 | 0.033 | 0.054 | 11 |
| Nc1cc(C=O)ccn1 | N=c1cc(C=O)cc[nH]1 | 0.557 | 0.560 | <1 |